**Calculated geometry (isolated molecules, Å, at the energy minimum)**

26
C6H13BN4O2
H 0.355 -1.213 0.991
H -0.479 0.883 -1.032
H 0.247 0.635 2.649
H 2.431 0.235 1.576
H -3.469 0.380 0.964
N 1.930 0.756 -3.510
O -2.264 -1.482 1.797
N -1.656 -1.524 -1.252
H 2.117 -0.657 -0.705
H -2.302 -0.969 -1.803
H -1.787 -2.498 -1.481
H 1.677 2.214 -0.430
O -2.573 0.544 0.666
C -0.190 -0.294 0.738
C 1.821 0.541 -2.379
H -0.204 1.765 1.384
C 1.573 0.257 -0.958
C 0.369 0.857 1.586
B -1.739 -0.490 1.008
H 2.221 1.961 1.830
C 1.840 1.105 1.276
H -0.175 -0.978 -2.514
C 0.079 -0.018 -0.736
N -0.297 -1.184 -1.527
H -1.630 -2.167 2.004
N 2.105 1.340 -0.143

Structure: N#C[C@H]1NCC[C@@H](B(O)O)[C@@H]1NN

41
C15H20BN3O2
H 1.353 0.996 0.099
H -1.007 -1.346 2.303
H -3.298 -0.350 0.273
C -0.177 0.006 -1.042
B 3.102 -0.904 -3.802
C -2.442 -0.537 -0.361
C -1.636 0.755 2.252
H 0.881 1.836 -1.366
C -0.263 -0.995 -2.025
H -0.293 1.769 0.929
H 3.076 0.933 -1.739
H -2.648 0.353 2.235
N 0.817 -1.284 -2.875
H -0.799 2.558 3.126
H -1.739 1.141 5.477
C -1.425 -1.759 -2.156
H -1.466 -2.533 -2.913
C -1.268 1.288 0.872
C 0.672 -0.119 2.558
C 1.850 -0.267 -3.060
H 2.625 -0.641 -1.096
O 4.025 -0.160 -4.471
C -1.283 0.225 -0.205
N 1.798 0.124 2.443
O 3.314 -2.242 -3.754
H -0.517 -0.992 4.738
C 1.078 0.846 -0.943
N -1.123 -0.400 4.187
C -2.512 -1.527 -1.333
H 0.495 -1.679 -3.746
C -0.768 -0.396 2.778
C -1.535 1.796 3.381
H 2.621 -2.658 -3.230
H 3.808 0.772 -4.492
C 2.258 0.215 -1.668
H -0.072 1.314 4.915
H 1.457 0.602 -3.612
C -1.080 1.005 4.623
H -3.412 -2.112 -1.450
H -2.488 2.295 3.538
H -1.982 2.075 0.613

Structure: N#C[C@H]1NCC[C@H]1Cc1cccc2c1CC[C@@H](B(O)O)N2

41
C15H20BN3O2
H 2.974 -0.974 1.324
C 0.116 0.734 -0.793
C 2.054 -0.638 1.800
H -2.986 -0.638 -3.645
N -1.325 0.675 -2.773
O -3.862 -0.243 -3.575
H 0.439 -0.744 4.674
C -2.385 0.499 -0.619
C 2.186 -0.584 3.338
H -0.646 -2.125 2.829
C -0.049 0.676 -2.186
H -1.168 1.899 0.460
H -2.370 2.263 -1.827
H 2.226 0.452 3.671
B -3.818 0.798 -2.709
C -2.452 1.177 -1.989
C 0.941 -1.678 1.591
C 1.416 0.697 -0.264
H 0.918 0.519 -4.093
C 1.504 -3.047 1.633
H 3.092 -1.078 3.680
H 2.482 1.417 1.435
H 1.212 -2.285 4.276
H 0.791 1.099 1.762
C 1.661 0.728 1.223
H -4.889 2.188 -1.868
C 1.065 0.574 -3.022
N 1.931 -4.119 1.722
O -4.989 1.447 -2.464
H 0.429 -1.552 0.637
H -3.247 0.784 -0.014
N 0.055 -1.405 2.714
H -1.295 1.058 -3.706
C -1.097 0.866 0.103
C 2.517 0.603 -1.112
C 2.342 0.541 -2.489
H 3.514 0.585 -0.691
H -2.435 -0.583 -0.768
H -0.986 0.245 0.993
H 3.198 0.472 -3.145
C 0.937 -1.301 3.885

Structure: N#C[C@H]1NCC[C@@H]1Cc1cccc2c1CC[C@H](B(O)O)N2

41
C15H20BN3O2
C -1.090 2.782 1.411
H 1.708 -2.560 2.398
H -0.918 1.346 -1.850
C -2.018 -0.454 -3.704
H -2.699 -1.997 -2.289
C 1.205 -1.624 2.638
H -2.837 -0.016 -0.747
N 1.450 0.715 3.093
C -1.917 -0.459 -0.356
O 2.911 -1.248 0.293
H -0.810 -1.928 1.921
H 2.990 -0.656 3.333
B 2.804 -0.200 1.162
H -1.167 -2.336 -3.096
H -0.179 -1.422 -1.194
H -1.412 3.814 1.389
H 2.055 1.509 3.244
C -1.779 -1.546 -2.661
C 2.191 -0.462 2.613
H 3.346 1.218 -0.074
H -2.213 -0.831 -4.705
H -2.200 -1.389 0.141
H -2.504 2.138 -0.074
C -1.011 -0.816 -1.545
C -0.453 0.454 -2.273
H 0.800 -1.702 3.647
C 0.083 -1.369 1.630
H -0.070 -0.142 -4.184
C -0.050 2.402 2.236
H 0.393 -1.764 0.663
C -1.294 0.509 0.618
O 3.167 1.077 0.861
H 3.191 -0.978 -0.586
N -0.802 0.365 -3.699
H 0.457 3.132 2.854
C 0.993 0.597 -2.100
N 2.139 0.655 -1.963
C -1.703 1.839 0.590
H -2.857 0.179 -3.412
C 0.374 1.068 2.277
C -0.277 0.097 1.498

Structure: N#C[C@H]1NCC[C@@H]1Cc1cccc2c1CC[C@@H](B(O)O)N2

19
C6H8N2O3
H -1.243 0.357 0.770
C -0.391 -1.770 1.893
O -0.854 -1.671 0.552
O 0.688 -0.840 2.059
H 1.540 2.650 -0.374
H 0.193 -0.579 -1.745
N -0.008 1.475 -1.094
C 1.279 1.598 -0.416
H -1.182 -1.497 2.594
C -0.489 0.092 -1.207
C -1.782 0.073 -1.896
H -0.043 -2.785 2.056
N -2.792 0.064 -2.457
H 2.075 1.036 -0.929
O 1.202 1.134 0.920
H 0.019 1.932 -1.994
H 1.542 -0.739 0.196
C 0.816 -0.201 0.827
C -0.570 -0.328 0.246

Structure: N#C[C@H]1NCO[C@H]2OCO[C@@H]21

19
C6H8N2O3
O -0.832 0.678 -1.469
C -0.195 0.225 0.788
N 2.489 -1.873 0.035
C 1.291 0.413 0.522
H 0.968 -0.050 -2.173
N 1.381 1.289 -0.656
H -2.684 -0.642 1.956
C 1.973 -0.863 0.258
H 1.153 2.234 -0.378
C -0.853 -0.285 -0.468
H -1.992 -2.176 1.318
H -0.356 -1.202 -0.822
H -0.610 1.215 1.006
C 0.561 0.882 -1.772
O -0.613 -0.727 1.731
H 0.590 1.656 -2.530
H 1.800 0.894 1.355
O -2.139 -0.579 -0.007
C -1.934 -1.089 1.306

Structure: N#C[C@H]1NCO[C@@H]2OCO[C@H]21